Electron affinities of radicals (computed, isolated molecules, 298.15 K, from a machine-learned potential, ±0.02 eV):

radical	anion	electron affinity (eV)
[O]C(=O)CCC(=O)C(O)CC(=O)O	O=C([O-])CCC(=O)C(O)CC(=O)O	4.115
O=C(O)[CH]CC(=O)C(O)CC(=O)O	O=C(O)[CH-]CC(=O)C(O)CC(=O)O	2.618
O=C(O)C[CH]C(=O)C(O)CC(=O)O	O=C(O)C[CH-]C(=O)C(O)CC(=O)O	3.245
O=C(O)CCC(=O)[C](O)CC(=O)O	O=C(O)CCC(=O)[C-](O)CC(=O)O	2.917
[O]C(CC(=O)O)C(=O)CCC(=O)O	O=C(O)CCC(=O)C([O-])CC(=O)O	3.124
O=C(O)[CH]C(O)C(=O)CCC(=O)O	O=C(O)[CH-]C(O)C(=O)CCC(=O)O	2.544
[O]C(=O)CC(O)C(=O)CCC(=O)O	O=C([O-])CC(O)C(=O)CCC(=O)O	4.119